**Tautomers, computed (gas phase, 298.15 K, ±0.4 kcal/mol)**

tautomer A: tautomer B, ΔH (A to B) (kcal/mol), ΔG (A to B) (kcal/mol), B at equilibrium (%)
CCC(O)N=O: CCC(=O)NO, -24.5, -24.6, >99
CCC(O)=NO: CCC(=O)NO, -1.4, -1.4, 92
CC=C(O)NO: CCC(=O)NO, -22.2, -22.1, >99
COC(O)=CC(O)N=O: COC(=O)CC(=O)NO, -53.2, -52.6, >99
COC(O)=CC(=O)NO: COC(=O)CC(=O)NO, -11.6, -12.5, >99
COC(=O)C=C(O)NO: COC(=O)CC(=O)NO, -8.7, -9.5, >99
COC(=O)CC(O)=NO: COC(=O)CC(=O)NO, -4.0, -3.8, >99